**Enthalpies of isomers, computed (isolated molecules, 298.15 K)**

C12H14F3NO (±0.7 kcal/mol):

isomer: relative enthalpy (kcal/mol)
- CO/C(Cc1ccc(C)cc1)=N/CC(F)(F)F: 0.0
- CO/C(CCc1ccccc1)=N/CC(F)(F)F: 0.5
- CO/C(CC(F)(F)F)=N/Cc1ccc(C)cc1: 2.4
- CC/C(=N\Cc1ccc(C(F)(F)F)cc1)OC: 3.2

C13H19N5O5Si (±0.3 kcal/mol):

- C[Si](C)(C)O/N=C/c1nncc([N+](=O)[O-])c1C(=O)[C@@H]1CCOCN1: 0.0
- C[Si](C)(C)O/N=C\c1nncc([N+](=O)[O-])c1C(=O)[C@@H]1CCOCN1: 3.3

C16H12F2 (±0.8 kcal/mol):

- Fc1ccc(/C=C/C=C/c2ccc(F)cc2)cc1: 0.0
- C=C(/C=C/c1ccc(F)cc1)c1ccc(F)cc1: 2.5